# Calculated electron affinities of radicals (gas phase, 298.15 K, machine-learned potential, ±0.02 eV)

| radical | anion | electron affinity (eV) |
| --- | --- | --- |
| [C]#CC=CC | [C-]#CC=CC | 2.980 |
| [C]#CC=CCC(=O)OC | [C-]#CC=CCC(=O)OC | 3.262 |
| C#CC=C[CH]C(=O)OC | C#CC=C[CH-]C(=O)OC | 2.019 |